Enthalpies of isomers, calculated (isolated molecules, 298.15 K, ±0.2 kcal/mol)

**C16H20O2**

{"isomer": "CC(=O)[C@H]1C[C@H](Oc2ccccc2)[C@@H]2CCC[C@@H]21", "enthalpy_above_the_lowest_of_these_kcal_per_mol": 0.0}
{"isomer": "CC(=O)[C@H]1C[C@@H](Oc2ccccc2)[C@H]2CCC[C@H]21", "enthalpy_above_the_lowest_of_these_kcal_per_mol": 0.5}
{"isomer": "CC(=O)[C@H]1C[C@H](Oc2ccccc2)[C@H]2CCC[C@@H]21", "enthalpy_above_the_lowest_of_these_kcal_per_mol": 7.6}
{"isomer": "CC(=O)[C@H]1C[C@@H](Oc2ccccc2)[C@H]2CCC[C@@H]21", "enthalpy_above_the_lowest_of_these_kcal_per_mol": 7.9}

**C11H18FNO2**

{"isomer": "CO[C@]1(C=O)CC[C@H]2CC[C@H](F)[C@@H]2CN1", "enthalpy_above_the_lowest_of_these_kcal_per_mol": 0.0}
{"isomer": "CO[C@]1(C=O)CC[C@H]2CC[C@@H](F)[C@@H]2CN1", "enthalpy_above_the_lowest_of_these_kcal_per_mol": 0.8}
{"isomer": "CO[C@]1(C=O)CC[C@H]2CC[C@@H](F)[C@H]2CN1", "enthalpy_above_the_lowest_of_these_kcal_per_mol": 1.2}
{"isomer": "CO[C@]1(C=O)CC[C@H]2CC[C@H](F)[C@H]2CN1", "enthalpy_above_the_lowest_of_these_kcal_per_mol": 3.3}

**C11H11NO3**

{"isomer": "NC(=O)c1cccc(/C=C\\CC(=O)O)c1", "enthalpy_above_the_lowest_of_these_kcal_per_mol": 0.0}
{"isomer": "NC(=O)c1cccc(/C=C/CC(=O)O)c1", "enthalpy_above_the_lowest_of_these_kcal_per_mol": 1.7}